Calculated reaction energies (isolated molecules, 298.15 K, machine-learned potential, ±3 kJ/mol)

reaction                                                       type                                                            ΔH (kJ/mol)  ΔG (kJ/mol)
CCc1nc(CO)oc1Cl + Cl ⇌ CCc1coc(CO)n1 + ClCl                    reverse of the chlorination of the aromatic ring                108          106
CCc1nc(CO)oc1[N+](=O)[O-] + O ⇌ CCc1coc(CO)n1 + O[N+](=O)[O-]  reverse of the nitration of the aromatic ring with nitric acid  99           93